Calculated electron affinities of radicals (isolated molecules, 298.15 K, machine-learned potential, ±0.02 eV):

radical                      anion                            electron affinity (eV)
[C]#CCC1CCC([SiH3])C1=O      [C-]#CCC1CCC([SiH3])C1=O         3.252
C#CC[C]1CCC([SiH3])C1=O      C#CC[C-]1CCC([SiH3])C1=O         2.014
C#CCC1CC[C]([SiH3])C1=O      C#CCC1CC[C-]([SiH3])C1=O         2.381
[C]#CCOC(=O)NCC(C)C          [C-]#CCOC(=O)NCC(C)C             3.240
C#CCOC(=O)[N]CC(C)C          C#CCOC(=O)[N-]CC(C)C             2.870
O=C1C=C(c2ccncc2)[N]C(=O)N1  O=c1cc(-c2ccncc2)[n-]c(=O)[nH]1  3.793
O=C1C=C(c2ccncc2)NC(=O)[N]1  O=c1cc(-c2ccncc2)[nH]c(=O)[n-]1  4.114
O=C([S])C=CC(O)Oc1ccccc1     O=C([S-])C=CC(O)Oc1ccccc1        3.483
[O]C(C=CC(=O)S)Oc1ccccc1     O=C(S)C=CC([O-])Oc1ccccc1        3.473
CSCCC(CN)C[S]                CSCCC(CN)C[S-]                   2.278